Calculated electron affinities of radicals (gas phase, 298.15 K, machine-learned potential, ±0.6 kcal/mol)

radical,anion,electron affinity (kcal/mol)
[NH]C1CCC(C(=O)O)CC1,[NH-]C1CCC(C(=O)O)CC1,23.9
NC1CC[C](C(=O)O)CC1,NC1CC[C-](C(=O)O)CC1,37.8
[CH2]S(=O)CN=Cc1ccc(C#N)cc1,[CH2-]S(=O)CN=Cc1ccc(C#N)cc1,50.9
CS(=O)[CH]N=Cc1ccc(C#N)cc1,CS(=O)[CH-]N=Cc1ccc(C#N)cc1,58.2
[CH2]C(=O)Nc1[nH]nnc1C(=O)Nc1cccc2nnccc12,[CH2-]C(=O)Nc1[nH]nnc1C(=O)Nc1cccc2nnccc12,67.1
NC1CCC(C([O])=O)CC1,NC1CCC(C(=O)[O-])CC1,80.3
CC(=O)Nc1[nH]nnc1C(=O)[N]c1cccc2nnccc12,CC(=O)Nc1[nH]nnc1C(=O)[N-]c1cccc2nnccc12,81.0
CC(=O)[N]c1[nH]nnc1C(=O)Nc1cccc2nnccc12,CC(=O)[N-]c1[nH]nnc1C(=O)Nc1cccc2nnccc12,91.0
CC(=O)NC1=C(C(=O)Nc2cccc3nnccc23)N=N[N]1,CC(=O)Nc1[n-]nnc1C(=O)Nc1cccc2nnccc12,92.7